Relaxed molecules, computed positions (bohr). Atoms in no particular order

atom  x (bohr)  y (bohr)  z (bohr)
C1    4.264     -1.463    -2.387
C2    2.382     0.316     -1.234
H3    4.142     -3.431    -1.851
H4    -5.908    2.524     -0.025
H5    1.743     1.864     -2.411
H6    0.980     2.151     3.510
H7    4.863     -1.131    -4.307
C8    0.382     -0.716    0.540
C9    -4.995    1.009     1.048
C10   -4.168    -1.043    -0.714
H11   5.511     -0.351    1.465
H12   -5.614    -1.923    -1.867
C13   -2.858    2.070     2.569
C14   -0.473    1.287     2.356
C15   5.087     0.390     -0.390
H16   1.293     -2.238    1.618
H17   -6.465    0.292     2.315
H18   6.241     1.971     -0.967
C19   -1.781    -1.821    -0.923
H20   -3.312    3.554     3.905
H21   -1.315    -3.311    -2.248

SMILES: C1=CC(C2CC2)C=CC1

atom  x (bohr)  y (bohr)  z (bohr)
H1    0.792     -2.595    5.810
H2    -2.283    2.557     -1.195
H3    5.206     2.183     3.379
H4    5.046     -2.000    -2.860
H5    -2.307    0.081     -6.360
C6    0.368     0.256     -3.254
C7    -0.646    1.177     -5.820
H8    2.031     1.379     -2.775
H9    0.957     3.636     2.411
H10   0.779     0.905     -7.281
C11   1.147     -2.456    -3.501
H12   -3.790    1.926     3.221
H13   -0.360    -3.795    -3.896
C14   -0.697    -0.072    1.466
H15   0.019     -2.010    1.439
H16   -0.949    1.106     6.747
C17   -1.628    0.598     -1.190
C18   -1.344    3.851     -5.766
N19   -1.877    5.966     -5.662
H20   -3.826    -0.489    7.246
H21   3.969     -5.266    -3.477
C22   -2.907    0.058     3.330
C23   1.417     1.639     2.262
O24   -0.919    -2.790    6.383
C25   3.512     -3.286    -3.269
H26   -3.267    -0.582    -1.640
H27   -4.327    -1.326    2.764
C28   3.754     0.871     2.795
H29   4.278     -1.102    2.634
C30   -2.149    -0.427    6.057

SMILES: C=C[C@@H](CC#N)C[C@@H](C=C)CCO

atom  x (bohr)  y (bohr)  z (bohr)
H1    -1.482    3.491     2.030
H2    -4.199    -0.571    -5.382
C3    3.076     0.301     5.677
C4    1.045     2.246     5.091
C5    0.567     0.409     0.708
H6    -3.296    -2.493    -1.075
C7    -0.047    2.093     2.482
H8    0.080     -1.150    -6.717
O9    1.277     0.829     -3.763
H10   -4.188    -3.903    -5.285
H11   3.790     0.561     7.589
C12   -0.608    0.373     -1.861
O13   -1.177    -2.418    -7.063
H14   -2.048    1.858     -1.971
H15   2.154     2.354     -3.324
H16   -0.500    2.073     6.451
H17   -0.422    -3.652    -2.312
H18   1.801     4.148     5.365
C19   -1.827    -2.149    -2.482
H20   1.992     -1.021    1.054
H21   4.665     0.474     4.380
H22   2.339     -1.615    5.527
C23   -2.992    -2.236    -5.111

SMILES: CC/C=C/[C@@H](O)CCO

atom  x (bohr)  y (bohr)  z (bohr)
H1    -3.658    -2.355    1.851
H2    3.579     2.480     1.638
N3    -2.408    -2.237    0.425
O4    -1.732    1.534     3.925
C5    -0.584    -0.468    0.186
H6    1.463     4.437     -0.019
Br7   0.188     -4.941    -5.899
C8    -0.307    1.514     2.123
C9    1.753     3.426     1.751
H10   1.745     4.746     3.321
C11   -0.556    -3.169    -2.952
N12   -2.436    -3.912    -1.463
H13   2.262     -0.034    -2.858
C14   0.690     -1.017    -2.030

SMILES: CC(=O)c1cc(Br)n[nH]1

atom  x (bohr)  y (bohr)  z (bohr)
C1    -1.259    -1.965    -2.851
C2    -1.609    -1.531    4.304
H3    -2.695    -0.547    5.729
H4    1.401     2.145     -1.104
C5    -0.752    -2.387    -0.106
H6    1.785     -5.112    8.014
H7    0.335     5.328     -5.845
C8    0.943     2.244     -3.111
H9    2.519     1.402     -4.151
H10   -3.054    1.676     -2.643
H11   2.251     -5.018    -0.777
C12   0.322     -3.177    5.046
N13   0.924     -3.470    7.593
H14   2.853     6.507     -0.673
H15   0.179     -2.914    -3.973
C16   -1.488    0.784     -3.643
H17   -3.654    0.117     1.250
C18   1.163     -4.028    0.644
C19   1.798     6.993     -2.357
H20   2.279     8.773     -3.240
C21   0.681     4.964     -3.856
H22   -1.935    0.863     -5.654
O23   -0.854    6.472     -2.215
H24   -0.515    -3.117    8.786
H25   3.213     -5.695    3.718
C26   -2.134    -1.148    1.770
C27   1.705     -4.424    3.180
Br28  -4.405    -3.731    -3.842

SMILES: Nc1ccc([C@@H](Br)CC[C@@H]2CO2)cc1

atom  x (bohr)  y (bohr)  z (bohr)
C1    0.227     0.475     -1.283
H2    -5.670    -3.086    -5.704
C3    -2.200    0.780     -2.682
H4    -3.615    1.695     -1.498
O5    -5.025    -1.423    -5.316
O6    2.155     -0.070    -2.778
Br7   1.757     3.669     6.582
C8    2.841     0.329     2.480
H9    -1.911    1.954     -4.345
H10   -1.206    1.186     2.375
O11   -2.702    -3.761    -2.651
H12   3.643     -0.274    -1.663
C13   2.993     0.455     5.325
H14   1.814     -0.990    6.187
H15   4.941     0.267     5.920
C16   0.435     0.720     1.263
C17   -3.266    -1.739    -3.506
O18   4.786     -0.184    1.296

SMILES: O=C(O)C/C(O)=C/C(=O)CBr

atom  x (bohr)  y (bohr)  z (bohr)
F1    1.678     -1.404    -3.835
F2    -0.971    1.524     -4.740
O3    1.573     0.629     4.048
H4    -2.519    -3.476    1.246
H5    -2.292    0.255     4.296
H6    0.900     -3.160    0.790
C7    -0.878    -2.264    1.226
C8    -1.213    0.391     0.269
F9    2.983     2.414     -4.322
C10   -0.738    -0.061    3.012
O11   0.854     1.565     -0.957
H12   2.529     1.504     2.774
H13   -3.026    1.058     -0.379
C14   1.121     1.019     -3.426

SMILES: O[C@@H]1C[C@@H]1OC(F)(F)F

atom  x (bohr)  y (bohr)  z (bohr)
H1    2.803     -0.805    -0.359
F2    -2.722    -3.247    -2.012
C3    1.086     -0.590    0.753
F4    3.441     -0.343    4.467
H5    0.460     -2.454    1.370
H6    2.391     2.813     2.724
C7    -1.784    -1.102    -2.976
Br8   0.118     3.831     -2.207
F9    -0.422    1.127     4.547
H10   -2.651    1.021     0.296
F11   0.143     -1.723    -4.472
C12   1.687     0.917     3.092
C13   -0.978    0.619     -0.826
F14   -3.575    -0.066    -4.397

SMILES: FC(F)C[C@@H](Br)C(F)(F)F